Enthalpies of isomers, computed (gas phase, 298.15 K, machine-learned potential, ±0.2 kcal/mol)

C6H6N2O5:

isomer	relative enthalpy (kcal/mol)
NC(=O)[C@H]1C(=O)NC(=O)[C@H]1C(=O)O	1.8
NC(=O)[C@H]1C(=O)NC(=O)[C@@H]1C(=O)O	0.0

C8H18BN3O2:

isomer	relative enthalpy (kcal/mol)
NN[C@H]1CC[C@H]2CCN[C@@H]2[C@@H]1B(O)O	8.8
NN[C@H]1CC[C@H]2CCN[C@@H]2[C@H]1B(O)O	6.1
NN[C@H]1CC[C@@H]2CCN[C@H]2[C@H]1B(O)O	2.7
NN[C@H]1CC[C@H]2CCN[C@H]2[C@H]1B(O)O	0.0